# Proton affinities of CC(C)(C)c1cnccc1F (calculated, isolated molecules, 298.15 K, ±0.02 eV)

{"ion_formed": "CC(C)(C)c1c[nH+]ccc1F", "atom": "N", "proton_affinity_ev": 9.753}